**Calculated conformers (gas phase, atoms numbered as in the SMILES, hydrogens last, from a machine-learned potential, ±0.4 kJ/mol)**

CN(C)[C@]1(C(F)(F)F)C[C@@H](S)CC[C@H]1NN

conformer	shape	energy above the lowest (kJ/mol)
1	C1-N2-C4-C5 -81°; N2-C4-C5-F6 166°; C9-C10-S11-H26 -68°; C13-C14-N15-N16 -72°; C14-N15-N16-H33 -153°	0.00
2	C1-N2-C4-C5 50°; N2-C4-C5-F6 48°; C9-C10-S11-H26 -68°; C13-C14-N15-N16 -73°; C14-N15-N16-H33 152°	3.91
3	C1-N2-C4-C5 50°; N2-C4-C5-F6 170°; C9-C10-S11-H26 172°; C13-C14-N15-N16 -74°; C14-N15-N16-H33 152°	6.19
4	C1-N2-C4-C5 50°; N2-C4-C5-F6 170°; C9-C10-S11-H26 174°; C13-C14-N15-N16 -75°; C14-N15-N16-H33 -30°	6.28
5	C1-N2-C4-C5 -168°; N2-C4-C5-F6 33°; C9-C10-S11-H26 -54°; C13-C14-N15-N16 -160°; C14-N15-N16-H33 160°; N2 on C4 equatorial; C5 on C4 axial; S11 on C10 axial; N15 on C14 equatorial	13.31

C=C/C=C(/OC)C(=O)C(C)C

conformer	shape	energy above the lowest (kJ/mol)
1	C1-C2-C3-C4 180°; C3-C4-O5-C6 0°; C3-C4-C7-O8 -24°; C4-C7-C9-C10 -67°	0.00
2	C1-C2-C3-C4 179°; C3-C4-O5-C6 1°; C3-C4-C7-O8 36°; C4-C7-C9-C10 -83°	9.70

CCc1nccnc1COc1[nH]nc2c1NCN2C(=O)O

conformer	shape	energy above the lowest (kJ/mol)
1	C1-C2-C3-N4 -84°; N7-C8-C9-O10 -106°; C8-C9-O10-C11 72°; C9-O10-C11-N12 -156°; C17-N18-C19-O20 -10°	0.00
2	C1-C2-C3-N4 4°; N7-C8-C9-O10 -107°; C8-C9-O10-C11 72°; C9-O10-C11-N12 -156°; C17-N18-C19-O20 -10°	1.63
3	C1-C2-C3-N4 -6°; N7-C8-C9-O10 -10°; C8-C9-O10-C11 -72°; C9-O10-C11-N12 -173°; C17-N18-C19-O20 18°; hydrogen bond O21-H···N13 2.01 Å	3.56
4	C1-C2-C3-N4 -83°; N7-C8-C9-O10 -106°; C8-C9-O10-C11 -173°; C9-O10-C11-N12 172°; C17-N18-C19-O20 -19°; hydrogen bond O21-H···N13 1.99 Å	4.97
5	C1-C2-C3-N4 -73°; N7-C8-C9-O10 114°; C8-C9-O10-C11 -70°; C9-O10-C11-N12 155°; C17-N18-C19-O20 -169°	5.07

O=C(O)c1cnc(Cl)nc1

conformer	shape	energy above the lowest (kJ/mol)
1	O1-C2-O3-H11 0°; O1-C2-C4-C5 1°	0.00
2	O1-C2-O3-H11 -172°; O1-C2-C4-C5 17°	30.18

13
O=C(O)c1cnc(Cl)nc1 conformer 1, 0.00 kJ/mol
O 1.1066 -2.0786 -1.3538
C 0.6455 -0.9685 -1.4024
O 0.5419 -0.2597 -2.5414
C 0.1318 -0.2275 -0.2298
C 0.1788 -0.8166 1.0292
N -0.2640 -0.1962 2.1200
C -0.7528 1.0224 1.9186
Cl -1.3244 1.8380 3.3185
N -0.8572 1.6911 0.7778
C -0.4069 1.0515 -0.3017
H 0.8964 -0.8197 -3.2435
H 0.5843 -1.8117 1.1526
H -0.4799 1.5756 -1.2442

13
O=C(O)c1cnc(Cl)nc1 conformer 2, 30.18 kJ/mol
O 1.4688 2.3553 0.4627
C 0.4609 1.8916 0.0124
O -0.4714 2.6904 -0.5459
C 0.1764 0.4279 0.0351
C 0.9181 -0.3847 0.8917
N 0.7372 -1.6992 0.9627
C -0.1918 -2.1915 0.1488
Cl -0.4312 -3.8893 0.2252
N -0.9516 -1.5373 -0.7173
C -0.7562 -0.2191 -0.7630
H -1.2681 2.1956 -0.7555
H 1.6728 0.0508 1.5325
H -1.3638 0.3095 -1.4894